Calculated electron affinities of radicals (gas phase, 298.15 K, ±2 kJ/mol)

radical,anion,electron affinity (kJ/mol)
[CH2]C(=O)NC(C)COC,[CH2-]C(=O)NC(C)COC,150.2
[CH2]C(=O)NCC(C)OC,[CH2-]C(=O)NCC(C)OC,155.3
COC(C)[CH]C(N)=O,COC(C)[CH-]C(N)=O,174.9
COCC(C)[S],COCC(C)[S-],213.4
[CH2]S(=O)(=O)CC(C)OC,[CH2-]S(=O)(=O)CC(C)OC,219.6
COC(C)[CH]S(C)(=O)=O,COC(C)[CH-]S(C)(=O)=O,226.0
COC(C)C[N]C(C)=O,COC(C)C[N-]C(C)=O,263.6
COCC(C)[N]C(C)=O,COCC(C)[N-]C(C)=O,266.3
COC(C)CC([NH])=O,COC(C)CC([NH-])=O,283.7